Heats of reaction, calculated (isolated molecules, 298.15 K, ±0.019 eV)

reaction	type	ΔH (eV)
NCC1CCC1 + [H][H] -> CCC(C)CN	opening of the four-membered ring with hydrogen	-1.509